Reaction energies, computed (gas phase, 298.15 K, ±0.02 eV)

| reaction | type | heat of reaction (eV) |
| --- | --- | --- |
| CN(C=[O+][O-])CCl + Cl ⇌ CN(C)C=[O+][O-] + ClCl | reverse of the chlorination of a saturated carbon | 1.244 |
| [O-][O+]=COCCl + Cl ⇌ COC=[O+][O-] + ClCl | reverse of the chlorination of a saturated carbon | 1.167 |
| C=[O+][O-] + CCOC ⇌ COCC=[O+][O-] + C | reverse of the exchange of groups with methane | -0.454 |
| CC=[O+][O-] + COC ⇌ COCC=[O+][O-] + C | reverse of the exchange of groups with methane | -0.125 |
| [O-][O+]=CCOCCl + Cl ⇌ COCC=[O+][O-] + ClCl | reverse of the chlorination of a saturated carbon | 1.340 |
| COC(Cl)C=[O+][O-] + Cl ⇌ COCC=[O+][O-] + ClCl | reverse of the chlorination of a saturated carbon | 1.223 |
| CP(C=[O+][O-])CCl + Cl ⇌ CP(C)C=[O+][O-] + ClCl | reverse of the chlorination of a saturated carbon | 1.137 |
| O=S(=O)(C=[O+][O-])CCl + Cl ⇌ CS(=O)(=O)C=[O+][O-] + ClCl | reverse of the chlorination of a saturated carbon | 0.974 |
| NC(=O)C=[O+][O-] ⇌ N#CC=[O+][O-] + O | reverse of the addition of water to the C≡N bond | 1.177 |
| C#N + CC=[O+][O-] ⇌ N#CC=[O+][O-] + C | reverse of the exchange of groups with methane | 0.238 |
| C=[O+][O-] + CC#N ⇌ N#CC=[O+][O-] + C | reverse of the exchange of groups with methane | 0.122 |
| C=[O+][O-] + CCN ⇌ NCC=[O+][O-] + C | reverse of the exchange of groups with methane | -0.523 |
| NC(Cl)C=[O+][O-] + Cl ⇌ NCC=[O+][O-] + ClCl | reverse of the chlorination of a saturated carbon | 1.257 |
| CC=[O+][O-] + CN ⇌ NCC=[O+][O-] + C | reverse of the exchange of groups with methane | -0.137 |
| O=C(O)C=[O+][O-] + O ⇌ O=CC=[O+][O-] + OO | reverse of the oxidation of the C(=O)-H group with hydrogen peroxide | 3.849 |
| [O-][O+]=CCO ⇌ O=CC=[O+][O-] + [H][H] | reverse of the hydrogenation of the C=O bond | 1.024 |
| [O-][O+]=CC=NO + O ⇌ O=CC=[O+][O-] + NO | reverse of the oxime formation | 0.793 |
| CN=CC=[O+][O-] + O ⇌ O=CC=[O+][O-] + CN | reverse of the imine formation with methylamine | 0.429 |
| C=O + CC=[O+][O-] ⇌ O=CC=[O+][O-] + C | reverse of the exchange of groups with methane | -0.104 |
| N#CC(O)C=[O+][O-] ⇌ O=CC=[O+][O-] + C#N | reverse of the addition of hydrogen cyanide to the carbonyl group | 0.618 |
| [O-][O+]=CC(O)O ⇌ O=CC=[O+][O-] + O | reverse of the hydration of the carbonyl group | 0.415 |
| COC(O)C=[O+][O-] ⇌ O=CC=[O+][O-] + CO | reverse of the addition of methanol to the carbonyl group | 0.476 |